**Calculated reaction energies (gas phase, 298.15 K, ±0.8 kcal/mol)**

reaction: type; ΔH (kcal/mol)
- CC(=O)Sc1cccc(Cl)c1 + methane (C) → ethane (CC) + O=CSc1cccc(Cl)c1: exchange of groups with methane; 10.3
- CC(=O)Sc1cccc(Cl)c1 + nitric acid (O[N+](=O)[O-]) → CC(=O)Sc1ccc([N+](=O)[O-])c(Cl)c1 + water (O): nitration of the aromatic ring with nitric acid; -22.6
- CC(=O)c1cccc(S(=O)(=O)NC[N+](=O)[O-])c1 + 3 hydrogen ([H][H]) → CC(=O)c1cccc(S(=O)(=O)NCN)c1 + 2 water (O): reduction of the nitro group with hydrogen; -105.3
- CC(=O)c1cccc(S(=O)(=O)NC[N+](=O)[O-])c1 + chlorine (ClCl) → O=C(CCl)c1cccc(S(=O)(=O)NC[N+](=O)[O-])c1 + hydrogen chloride (Cl): chlorination of a saturated carbon; -24.4
- C(=Cc1cccc(-c2ccccc2)c1)CC1CC1 + methane (C) → allylcyclopropane (C=CCC1CC1) + Cc1cccc(-c2ccccc2)c1: exchange of groups with methane; 7.2
- C(=Cc1cccc(-c2ccccc2)c1)CC1CC1 + nitric acid (O[N+](=O)[O-]) → O=[N+]([O-])c1cc(C=CCC2CC2)cc(-c2ccccc2)c1 + water (O): nitration of the aromatic ring with nitric acid; -31.0
- CN(C)c1ccc(CO)[nH]1 + chlorine (ClCl) → CN(C)c1cc(Cl)c(CO)[nH]1 + hydrogen chloride (Cl): chlorination of the aromatic ring; -28.1
- CN(C)c1ccc(CO)[nH]1 + methane (C) → methanol (CO) + Cc1ccc(N(C)C)[nH]1: exchange of groups with methane; 6.4
- CCOC1CCCCN(CNc2ncco2)C(Cl)(OC)C1 → CCOC1C=C(OC)N(CNc2ncco2)CCCC1 + hydrogen chloride (Cl): loss of hydrogen chloride; 20.3
- CCOC1CCCCN(CNc2ncco2)C(Cl)(OC)C1 + chlorine (ClCl) → CCOC1CCCCN(CNc2nc(Cl)co2)C(Cl)(OC)C1 + hydrogen chloride (Cl): chlorination of the aromatic ring; -18.3
- C=Cc1cc2ccc(C(F)(F)F)cc2o1 + hydrogen bromide (Br) → CC(Br)c1cc2ccc(C(F)(F)F)cc2o1: addition of hydrogen bromide to the C=C bond; -14.3
- C=Cc1cc2ccc(C(F)(F)F)cc2o1 + 1,3-butadiene (C=CC=C) → FC(F)(F)c1ccc2cc(C3CC=CCC3)oc2c1: Diels-Alder reaction with 1,3-butadiene; -37.2
- O=C(O)Cc1cccnc1O + methane (C) → acetic acid (CC(=O)O) + Cc1cccnc1O: exchange of groups with methane; 0.8
- O=C(O)Cc1cccnc1O + chlorine (ClCl) → O=C(O)C(Cl)c1cccnc1O + hydrogen chloride (Cl): chlorination of a saturated carbon; -23.9
- CS(=O)(=O)C1CCC(=O)C(C#N)C1 + hydrogen cyanide (C#N) → CS(=O)(=O)C1CCC(O)(C#N)C(C#N)C1: addition of hydrogen cyanide to the carbonyl group; -13.2
- CS(=O)(=O)C1CCC(=O)C(C#N)C1 + water (O) → CS(=O)(=O)C1CCC(=O)C(C(N)=O)C1: addition of water to the C≡N bond; -22.8